Bonds broken and formed, computed (isolated molecules, 298.15 K, bond dissociation enthalpies in kcal/mol, machine-learned potential, ±0.5 kcal/mol):

C#CCCC(=O)S + O -> C#CCCO + O=CS
Broken: C-C in C#CCCC(=O)S 82.0, O-H in O 118.6
Formed: C-O in C#CCCO 96.0, C-H in O=CS 86.5
ΔH = 200.6 - 182.5 = 18.1 kcal/mol